**Computed bonds broken and formed (gas phase, 298.15 K, bond dissociation enthalpies in kJ/mol, machine-learned potential, ±3 kJ/mol)**

CC(=O)c1coc(C(=O)O)n1 + hydrogen fluoride, F -> CC(=O)F + O=C(O)c1ncco1: ΔH -2.8 kJ/mol
  broken: C-C in CC(=O)c1coc(C(=O)O)n1 438.4, F-H in hydrogen fluoride, F 570.3
  formed: C-F in CC(=O)F 509.2, C-H in O=C(O)c1ncco1 502.3

CSc1cc(CO)cc(C(C)C)c1 + methane, C -> Cc1cc(CO)cc(C(C)C)c1 + methanethiol, CS: ΔH 9.4 kJ/mol
  broken: C-S in CSc1cc(CO)cc(C(C)C)c1 362.3, C-H in methane, C 438.0
  formed: C-C in Cc1cc(CO)cc(C(C)C)c1 430.6, S-H in methanethiol, CS 360.3

O=C(NC#Cc1ccnnc1)c1ccon1 + chlorine, ClCl -> O=C(NC#Cc1ccnnc1Cl)c1ccon1 + hydrogen chloride, Cl: ΔH -121.8 kJ/mol
  broken: C-H in O=C(NC#Cc1ccnnc1)c1ccon1 456.0, Cl-Cl in chlorine, ClCl 242.0
  formed: C-Cl in O=C(NC#Cc1ccnnc1Cl)c1ccon1 388.7, H-Cl in hydrogen chloride, Cl 431.1

CC(C)(C)C(N)C(=O)NCc1ccccc1 + chlorine, ClCl -> CC(C)(C)C(N)C(=O)NCc1ccc(Cl)cc1 + hydrogen chloride, Cl: ΔH -119.3 kJ/mol
  broken: C-H in CC(C)(C)C(N)C(=O)NCc1ccccc1 471.6, Cl-Cl in chlorine, ClCl 242.0
  formed: C-Cl in CC(C)(C)C(N)C(=O)NCc1ccc(Cl)cc1 401.8, H-Cl in hydrogen chloride, Cl 431.1